Computed electron affinities of radicals (gas phase, 298.15 K, ±1.9 kJ/mol)

radical,anion,electron affinity (kJ/mol)
[S]CC=CC1CCC1,[S-]CC=CC1CCC1,204